## Reaction thermochemistry (calculated, gas phase, 298.15 K, ±3 kJ/mol)

{"reaction": "N#Cc1cccc(OCc2ccccc2)c1 + nitric acid, O[N+](=O)[O-] ⇌ N#Cc1cc(OCc2ccccc2)ccc1[N+](=O)[O-] + water, O", "type": "nitration of the aromatic ring with nitric acid", "reaction_enthalpy_kj_per_mol": -104}
{"reaction": "C=C(C=CC1CC1)NC(C)=O + hydrogen bromide, Br ⇌ C=C(CC(Br)C1CC1)NC(C)=O", "type": "addition of hydrogen bromide to the C=C bond", "reaction_enthalpy_kj_per_mol": -71}
{"reaction": "CC(=CCN)N(C)C + water, O ⇌ CC(C(O)CN)N(C)C", "type": "addition of water to the C=C bond", "reaction_enthalpy_kj_per_mol": -36}
{"reaction": "COP(=O)(OC)OCc1ccccc1 + nitric acid, O[N+](=O)[O-] ⇌ COP(=O)(OC)OCc1ccccc1[N+](=O)[O-] + water, O", "type": "nitration of the aromatic ring with nitric acid", "reaction_enthalpy_kj_per_mol": -114}